Conformers (computed, isolated molecules, atoms numbered as in the SMILES, hydrogens last, machine-learned potential, ±0.4 kJ/mol)

**C=C[C@@H](C#N)S/C=C\c1cccs1**

conformer	shape	ΔE (kJ/mol)
1	C1-C2-C3-C4 -4°; C2-C3-S6-C7 -64°; C3-S6-C7-C8 170°; C7-C8-C9-C10 9°	0.0
2	C1-C2-C3-C4 -6°; C2-C3-S6-C7 -64°; C3-S6-C7-C8 -164°; C7-C8-C9-C10 -17°	0.3
3	C1-C2-C3-C4 -7°; C2-C3-S6-C7 168°; C3-S6-C7-C8 169°; C7-C8-C9-C10 14°	4.6
4	C1-C2-C3-C4 121°; C2-C3-S6-C7 -69°; C3-S6-C7-C8 153°; C7-C8-C9-C10 18°	6.6

**N#C[C@@H]1CCOCN(C(F)F)[C@@H](CCc2ccccn2)C1**

conformer	shape	ΔE (kJ/mol)
1	C7-N8-C9-F10 61°; N8-C12-C13-C14 -173°; C12-C13-C14-C15 54°; C13-C14-C15-C16 -127°	0.0
2	C7-N8-C9-F10 -48°; N8-C12-C13-C14 -174°; C12-C13-C14-C15 56°; C13-C14-C15-C16 86°	1.7
3	C7-N8-C9-F10 64°; N8-C12-C13-C14 -58°; C12-C13-C14-C15 177°; C13-C14-C15-C16 116°	2.0
4	C7-N8-C9-F10 86°; N8-C12-C13-C14 -176°; C12-C13-C14-C15 52°; C13-C14-C15-C16 74°	4.5
5	C7-N8-C9-F10 85°; N8-C12-C13-C14 -175°; C12-C13-C14-C15 178°; C13-C14-C15-C16 -104°	10.1

**O=C(O)N1CCC(Cl)(Cl)C[C@@]1(O)Sc1nc2cnc(F)cc2s1**

conformer	shape	ΔE (kJ/mol)
1	O1-C2-O3-H24 -1°; O1-C2-N4-C5 -167°; C10-C11-O12-H31 -169°; C10-C11-S13-C14 -68°; C11-S13-C14-N15 61°; hydrogen bond O12-H···O1 1.78 Å	0.0
2	O1-C2-O3-H24 0°; O1-C2-N4-C5 -166°; C10-C11-O12-H31 -167°; C10-C11-S13-C14 -174°; C11-S13-C14-N15 77°; hydrogen bond O12-H···O1 1.82 Å	0.0
3	O1-C2-O3-H24 -1°; O1-C2-N4-C5 -163°; C10-C11-O12-H31 -171°; C10-C11-S13-C14 -45°; C11-S13-C14-N15 -19°; hydrogen bond O12-H···O1 1.82 Å	1.5
4	O1-C2-O3-H24 -1°; O1-C2-N4-C5 164°; C10-C11-O12-H31 -174°; C10-C11-S13-C14 72°; C11-S13-C14-N15 -15°; hydrogen bond O12-H···O1 1.90 Å	2.6

**C#CCC[C@@H](CCO)OC(C)=O**

conformer	shape	ΔE (kJ/mol)
1	C2-C3-C4-C5 179°; C3-C4-C5-C6 174°; C4-C5-C6-C7 -99°; C5-C6-C7-O8 -59°; C6-C7-O8-H23 -16°; hydrogen bond O8-H···O12 2.09 Å	0.0
2	C2-C3-C4-C5 -59°; C3-C4-C5-C6 180°; C4-C5-C6-C7 -85°; C5-C6-C7-O8 66°; C6-C7-O8-H23 -176°	2.2
3	C2-C3-C4-C5 -61°; C3-C4-C5-C6 179°; C4-C5-C6-C7 -71°; C5-C6-C7-O8 -177°; C6-C7-O8-H23 62°	4.4
4	C2-C3-C4-C5 -179°; C3-C4-C5-C6 179°; C4-C5-C6-C7 -177°; C5-C6-C7-O8 -179°; C6-C7-O8-H23 -65°	5.8
5	C2-C3-C4-C5 -178°; C3-C4-C5-C6 179°; C4-C5-C6-C7 -69°; C5-C6-C7-O8 -177°; C6-C7-O8-H23 62°	6.7